Calculated conformers (isolated molecules, atoms numbered as in the SMILES, hydrogens last, machine-learned potential, ±0.1 kcal/mol)

CO[C@@H]1C[C@@H](N(C)CF)[C@H](Br)C[C@]1(N)OC(=O)[C@H]1CCCOC1:

conformer: shape | energy above the lowest (kcal/mol)
- 1: C1-O2-C3-C4 -76°; C4-C5-N6-C7 73°; C5-N6-C8-F9 114°; C12-C13-N14-H39 -53°; C12-C13-O15-C16 -176°; O2 on C3 axial; N6 on C5 equatorial; Br11 on C10 equatorial; N14 on C13 axial; O15 on C13 equatorial; C16 on C18 equatorial; hydrogen bond N14-H···O17 2.29 Å | 0.00
- 2: C1-O2-C3-C4 -76°; C4-C5-N6-C7 -145°; C5-N6-C8-F9 78°; C12-C13-N14-H39 -52°; C12-C13-O15-C16 -179°; O2 on C3 axial; N6 on C5 equatorial; Br11 on C10 equatorial; N14 on C13 axial; O15 on C13 equatorial; C16 on C18 equatorial; hydrogen bond N14-H···O17 2.28 Å | 0.17
- 3: C1-O2-C3-C4 -82°; C4-C5-N6-C7 -53°; C5-N6-C8-F9 61°; C12-C13-N14-H39 -64°; C12-C13-O15-C16 71°; O2 on C3 equatorial; N6 on C5 axial; Br11 on C10 axial; N14 on C13 equatorial; O15 on C13 axial; C16 on C18 equatorial; hydrogen bond N14-H···O17 2.23 Å | 2.40
- 4: C1-O2-C3-C4 -145°; C4-C5-N6-C7 74°; C5-N6-C8-F9 123°; C12-C13-N14-H39 164°; C12-C13-O15-C16 171°; O2 on C3 axial; N6 on C5 equatorial; Br11 on C10 equatorial; N14 on C13 axial; O15 on C13 equatorial; C16 on C18 equatorial | 5.26

CO[C@@H]1C[C@@H](N(C)Cc2ccccc2Cl)C[C@H](CO)S1:

- 1: C1-O2-C3-C4 -164°; C4-C5-N6-C7 180°; C5-N6-C8-C9 -177°; N6-C8-C9-C10 107°; C16-C17-C18-O19 -56°; O2 on C3 equatorial; N6 on C5 axial; C18 on C17 equatorial | 0.00
- 2: C1-O2-C3-C4 -168°; C4-C5-N6-C7 -40°; C5-N6-C8-C9 72°; N6-C8-C9-C10 85°; C16-C17-C18-O19 172°; O2 on C3 equatorial; N6 on C5 axial; C18 on C17 equatorial | 1.91
- 3: C1-O2-C3-C4 63°; C4-C5-N6-C7 77°; C5-N6-C8-C9 63°; N6-C8-C9-C10 53°; C16-C17-C18-O19 -177°; O2 on C3 axial; N6 on C5 equatorial; C18 on C17 axial | 1.95
- 4: C1-O2-C3-C4 -167°; C4-C5-N6-C7 174°; C5-N6-C8-C9 156°; N6-C8-C9-C10 -14°; C16-C17-C18-O19 174°; O2 on C3 equatorial; N6 on C5 axial; C18 on C17 equatorial | 2.12
- 5: C1-O2-C3-C4 -170°; C4-C5-N6-C7 76°; C5-N6-C8-C9 62°; N6-C8-C9-C10 61°; C16-C17-C18-O19 -58° | 2.72

CO[C@@H]1C[C@H](N(C)Cc2ccccc2Cl)C[C@H](CO)S1:

- 1: C1-O2-C3-C4 -168°; C4-C5-N6-C7 -69°; C5-N6-C8-C9 -154°; N6-C8-C9-C10 -107°; C16-C17-C18-O19 172°; O2 on C3 equatorial; N6 on C5 equatorial; C18 on C17 equatorial | 0.00
- 2: C1-O2-C3-C4 -167°; C4-C5-N6-C7 159°; C5-N6-C8-C9 155°; N6-C8-C9-C10 -15°; C16-C17-C18-O19 -56°; O2 on C3 equatorial; N6 on C5 equatorial; C18 on C17 equatorial | 0.07
- 3: C1-O2-C3-C4 -167°; C4-C5-N6-C7 -64°; C5-N6-C8-C9 64°; N6-C8-C9-C10 -108°; C16-C17-C18-O19 178° | 0.58
- 4: C1-O2-C3-C4 -166°; C4-C5-N6-C7 -68°; C5-N6-C8-C9 -57°; N6-C8-C9-C10 108°; C16-C17-C18-O19 62°; O2 on C3 equatorial; N6 on C5 equatorial; C18 on C17 equatorial | 0.90
- 5: C1-O2-C3-C4 53°; C4-C5-N6-C7 -72°; C5-N6-C8-C9 -63°; N6-C8-C9-C10 109°; C16-C17-C18-O19 172°; O2 on C3 equatorial; N6 on C5 equatorial; C18 on C17 equatorial | 1.98

CO[C@@H]1C[C@@H](N(CF)C(N)=O)CCO[C@@](Cl)(B(O)O)S1:

- 1: C1-O2-C3-C4 -163°; C4-C5-N6-C7 58°; C5-N6-C7-F8 94°; C5-N6-C9-N10 -167°; N6-C9-N10-H30 40° | 0.00
- 2: C1-O2-C3-C4 -167°; C4-C5-N6-C7 77°; C5-N6-C7-F8 -76°; C5-N6-C9-N10 -5°; N6-C9-N10-H30 32°; hydrogen bond O18-H···O14 2.13 Å | 2.01
- 3: C1-O2-C3-C4 -165°; C4-C5-N6-C7 81°; C5-N6-C7-F8 -71°; C5-N6-C9-N10 -10°; N6-C9-N10-H30 -168°; hydrogen bond O19-H···O14 2.16 Å | 2.05
- 4: C1-O2-C3-C4 -164°; C4-C5-N6-C7 44°; C5-N6-C7-F8 62°; C5-N6-C9-N10 10°; N6-C9-N10-H30 -172° | 2.38
- 5: C1-O2-C3-C4 61°; C4-C5-N6-C7 59°; C5-N6-C7-F8 -90°; C5-N6-C9-N10 9°; N6-C9-N10-H30 35°; hydrogen bond O18-H···O14 2.24 Å | 5.16

CO[C@@H]1C[C@H](N(CF)C(N)=O)CCO[C@@](Cl)(B(O)O)S1:

- 1: C1-O2-C3-C4 -169°; C4-C5-N6-C7 -73°; C5-N6-C7-F8 -100°; C5-N6-C9-N10 171°; N6-C9-N10-H30 -36°; hydrogen bond O18-H···O14 2.30 Å | 0.00
- 2: C1-O2-C3-C4 -73°; C4-C5-N6-C7 128°; C5-N6-C7-F8 91°; C5-N6-C9-N10 -165°; N6-C9-N10-H30 173° | 4.88
- 3: C1-O2-C3-C4 -170°; C4-C5-N6-C7 126°; C5-N6-C7-F8 91°; C5-N6-C9-N10 -166°; N6-C9-N10-H30 40° | 6.23
- 4: C1-O2-C3-C4 -87°; C4-C5-N6-C7 -69°; C5-N6-C7-F8 -102°; C5-N6-C9-N10 171°; N6-C9-N10-H30 -173° | 9.54

CO[C@@H]1C[C@H](N(CN)C[Si](C)(C)C)CCO1:

- 1: C1-O2-C3-C4 -175°; C4-C5-N6-C7 161°; C5-N6-C7-N8 -70°; N6-C7-N8-H26 -47°; C5-N6-C9-Si10 140°; O2 on C3 equatorial; N6 on C5 equatorial | 0.00
- 2: C1-O2-C3-C4 -174°; C4-C5-N6-C7 -49°; C5-N6-C7-N8 -162°; N6-C7-N8-H26 65°; C5-N6-C9-Si10 90°; O2 on C3 equatorial; N6 on C5 equatorial | 0.09
- 3: C1-O2-C3-C4 -174°; C4-C5-N6-C7 -165°; C5-N6-C7-N8 -58°; N6-C7-N8-H26 -62°; C5-N6-C9-Si10 -134°; O2 on C3 equatorial; N6 on C5 equatorial | 0.64
- 4: C1-O2-C3-C4 -174°; C4-C5-N6-C7 -166°; C5-N6-C7-N8 -61°; N6-C7-N8-H26 164°; C5-N6-C9-Si10 -176°; O2 on C3 equatorial; N6 on C5 equatorial | 0.75